**Conformers, calculated (gas phase, atoms numbered as in the SMILES, hydrogens last, ±0.004 eV)**

Cc1ccc(/C=C/C=C\C=C\[N+](=O)[O-])cc1

conformer	shape	ΔE (eV)
1	C4-C5-C6-C7 1°; C6-C7-C8-C9 -179°; C8-C9-C10-C11 179°; C10-C11-N12-O13 0°	0.000
2	C4-C5-C6-C7 179°; C6-C7-C8-C9 179°; C8-C9-C10-C11 -179°; C10-C11-N12-O13 -180°	0.002
3	C4-C5-C6-C7 0°; C6-C7-C8-C9 -175°; C8-C9-C10-C11 35°; C10-C11-N12-O13 -179°	0.147
4	C4-C5-C6-C7 -177°; C6-C7-C8-C9 -38°; C8-C9-C10-C11 171°; C10-C11-N12-O13 3°	0.154

NCC(=O)SCC=O

conformer	shape	ΔE (eV)
1	H9-N1-C2-C3 58°; N1-C2-C3-O4 -2°; C2-C3-S5-C6 -180°; C3-S5-C6-C7 84°; S5-C6-C7-O8 125°	0.000
2	H9-N1-C2-C3 -63°; N1-C2-C3-O4 -13°; C2-C3-S5-C6 173°; C3-S5-C6-C7 -71°; S5-C6-C7-O8 -4°	0.018
3	H9-N1-C2-C3 56°; N1-C2-C3-O4 -4°; C2-C3-S5-C6 178°; C3-S5-C6-C7 62°; S5-C6-C7-O8 -167°	0.019
4	H9-N1-C2-C3 -58°; N1-C2-C3-O4 0°; C2-C3-S5-C6 -180°; C3-S5-C6-C7 180°; S5-C6-C7-O8 0°	0.066
5	H9-N1-C2-C3 -162°; N1-C2-C3-O4 29°; C2-C3-S5-C6 -174°; C3-S5-C6-C7 -62°; S5-C6-C7-O8 167°	0.070

O=C[C@@H]1CCN(C2CC2)C(=O)C1

conformer	shape	ΔE (eV)
1	O1-C2-C3-C4 -1°; C5-N6-C7-C8 -135°	0.000
2	O1-C2-C3-C4 -11°; C5-N6-C7-C8 135°	0.015
3	O1-C2-C3-C4 -16°; C5-N6-C7-C8 -61°	0.031
4	O1-C2-C3-C4 115°; C5-N6-C7-C8 66°	0.032
5	O1-C2-C3-C4 -1°; C5-N6-C7-C8 57°	0.034

CC(=O)N/C=C/C=C/c1cccs1

conformer	shape	ΔE (eV)
1	C1-C2-N4-C5 178°; C2-N4-C5-C6 -180°; C5-C6-C7-C8 -180°; C7-C8-C9-C10 -179°	0.000
2	C1-C2-N4-C5 -178°; C2-N4-C5-C6 180°; C5-C6-C7-C8 -180°; C7-C8-C9-C10 0°	0.045
3	C1-C2-N4-C5 0°; C2-N4-C5-C6 180°; C5-C6-C7-C8 -180°; C7-C8-C9-C10 -180°	0.052
4	C1-C2-N4-C5 0°; C2-N4-C5-C6 180°; C5-C6-C7-C8 180°; C7-C8-C9-C10 0°	0.103
5	C1-C2-N4-C5 -178°; C2-N4-C5-C6 -178°; C5-C6-C7-C8 28°; C7-C8-C9-C10 -174°	0.136

CC(=O)N/C=C/C=C\c1cccs1

conformer	shape	ΔE (eV)
1	C1-C2-N4-C5 179°; C2-N4-C5-C6 180°; C5-C6-C7-C8 -176°; C7-C8-C9-C10 36°	0.000
2	C1-C2-N4-C5 -1°; C2-N4-C5-C6 -179°; C5-C6-C7-C8 176°; C7-C8-C9-C10 -35°	0.057
3	C1-C2-N4-C5 -176°; C2-N4-C5-C6 -9°; C5-C6-C7-C8 -175°; C7-C8-C9-C10 25°	0.073
4	C1-C2-N4-C5 -178°; C2-N4-C5-C6 6°; C5-C6-C7-C8 173°; C7-C8-C9-C10 -25°	0.073
5	C1-C2-N4-C5 -178°; C2-N4-C5-C6 -176°; C5-C6-C7-C8 44°; C7-C8-C9-C10 29°	0.224

CC(=O)N/C=C\C=C/c1cccs1

conformer	shape	ΔE (eV)
1	C1-C2-N4-C5 -177°; C2-N4-C5-C6 -177°; C5-C6-C7-C8 -168°; C7-C8-C9-C10 28°	0.000
2	C1-C2-N4-C5 172°; C2-N4-C5-C6 -172°; C5-C6-C7-C8 48°; C7-C8-C9-C10 -157°	0.000
3	C1-C2-N4-C5 -174°; C2-N4-C5-C6 178°; C5-C6-C7-C8 -45°; C7-C8-C9-C10 147°	0.007
4	C1-C2-N4-C5 0°; C2-N4-C5-C6 -173°; C5-C6-C7-C8 -170°; C7-C8-C9-C10 30°	0.055